# Tautomers (calculated, gas phase, 298.15 K, ±0.6 kcal/mol)

tautomer A: tautomer B | ΔH (A to B) (kcal/mol) | ΔG (A to B) (kcal/mol)
C=C(O)CCC(=O)c1ccncc1: CC(=O)CCC(=O)c1ccncc1 | -12.2 | -13.1
CC(=O)CC=C(O)c1ccncc1: CC(=O)CCC(=O)c1ccncc1 | -7.9 | -8.4
CC(=O)C=CC(=O)C1C=CNC=C1: CC(=O)CCC(=O)c1ccncc1 | -31.7 | -31.1
C=C(O)C=CC(=O)C1C=CNC=C1: CC(=O)CCC(=O)c1ccncc1 | -39.0 | -39.6
C=C(O)NC(O)=CC=C(O)C=O: CC(=O)NC(=O)CCC(=O)C=O | -34.8 | -36.2
C=C(O)N=C(O)CCC(=O)C=O: CC(=O)NC(=O)CCC(=O)C=O | -29.6 | -30.7
C=C(O)NC(=O)CC=C(O)C=O: CC(=O)NC(=O)CCC(=O)C=O | -21.6 | -23.3
CC(=O)NC(=O)C=CC(O)=CO: CC(=O)NC(=O)CCC(=O)C=O | -15.6 | -15.8
C=C(O)N=C(O)CCC(=O)OC(F)(F)F: CC(=O)NC(=O)CCC(=O)OC(F)(F)F | -28.3 | -29.2
CC(=O)NC(O)=CCC(=O)OC(F)(F)F: CC(=O)NC(=O)CCC(=O)OC(F)(F)F | -15.5 | -15.6
CC(O)=NC(=O)CC=C(O)OC(F)(F)F: CC(=O)NC(=O)CCC(=O)OC(F)(F)F | -32.5 | -32.0
CC(O)=NC(=O)CCC(=O)OC(F)(F)F: CC(=O)NC(=O)CCC(=O)OC(F)(F)F | -7.4 | -7.4
CC(=O)NC(O)=CCC(=O)c1ccc(Cl)cc1: CC(=O)NC(=O)CCC(=O)c1ccc(Cl)cc1 | -16.1 | -15.7
CC(O)=NC(=O)CCC(=O)c1ccc(Cl)cc1: CC(=O)NC(=O)CCC(=O)c1ccc(Cl)cc1 | -8.1 | -8.2
CC(O)=NC(=O)CC=C(O)c1ccc(Cl)cc1: CC(=O)NC(=O)CCC(=O)c1ccc(Cl)cc1 | -15.1 | -15.6
CC(=O)N=C(O)CC=C(O)c1ccc(Cl)cc1: CC(=O)NC(=O)CCC(=O)c1ccc(Cl)cc1 | -18.8 | -19.3
C=C(O)OC(O)=CCC(=O)C#N: CC(=O)OC(=O)CCC(=O)C#N | -42.1 | -42.4
CC(=O)OC(O)=CC=C(O)C#N: CC(=O)OC(=O)CCC(=O)C#N | -18.3 | -17.7
C=C(O)OC(=O)CCC(=O)C#N: CC(=O)OC(=O)CCC(=O)C#N | -18.4 | -19.2
C=C(O)OC(=O)CC=C(O)C#N: CC(=O)OC(=O)CCC(=O)C#N | -24.0 | -25.5
CC(=O)OC(=O)C=CC(O)C(=O)O: CC(=O)OC(=O)CCC(=O)C(=O)O | -11.0 | -10.5
CC(=O)OC(=O)CC=C(O)C(=O)O: CC(=O)OC(=O)CCC(=O)C(=O)O | -4.4 | -4.3
C=C(O)OC(=O)CC=C(O)C(=O)O: CC(=O)OC(=O)CCC(=O)C(=O)O | -22.1 | -22.7
CC(=O)OC(O)=CC=C(O)C(=O)O: CC(=O)OC(=O)CCC(=O)C(=O)O | -15.0 | -15.1
CC(=O)OC(O)=CC=C(O)C(F)F: CC(=O)OC(=O)CCC(=O)C(F)F | -20.0 | -19.5
CC(=O)OC(O)=CCC(O)=C(F)F: CC(=O)OC(=O)CCC(=O)C(F)F | -33.3 | -33.2
C=C(O)OC(O)=CCC(O)=C(F)F: CC(=O)OC(=O)CCC(=O)C(F)F | -59.8 | -60.2
CC(=O)OC(=O)CC=C(O)C(F)F: CC(=O)OC(=O)CCC(=O)C(F)F | -7.3 | -7.4
C=C(O)OC(=O)CC=CO: CC(=O)OC(=O)CCC=O | -28.8 | -29.5
C=C(O)OC(=O)CCC=O: CC(=O)OC(=O)CCC=O | -19.3 | -19.3
CC(=O)OC(O)=CC=CO: CC(=O)OC(=O)CCC=O | -23.4 | -23.4
C=C(O)OC(O)=CCC=O: CC(=O)OC(=O)CCC=O | -40.6 | -41.5
CC(C)(C)C(O)=CC=C(O)[SiH3]: CC(C)(C)C(=O)CCC(=O)[SiH3] | -10.1 | -10.5
CC(C)(C)C(O)=CCC(=O)[SiH3]: CC(C)(C)C(=O)CCC(=O)[SiH3] | -8.7 | -8.9
CC(C)(C)C(=O)CC=C(O)[SiH3]: CC(C)(C)C(=O)CCC(=O)[SiH3] | -2.7 | -3.3
CC(C)(C)C(O)=CC=C(O)c1ccccc1: CC(C)(C)C(=O)CCC(=O)c1ccccc1 | -16.5 | -16.8
CC(C)(C)C(O)=CCC(=O)c1ccccc1: CC(C)(C)C(=O)CCC(=O)c1ccccc1 | -9.1 | -9.9
CC(C)(C)C(=O)CC=C(O)c1ccccc1: CC(C)(C)C(=O)CCC(=O)c1ccccc1 | -9.0 | -9.4
CC(C)C(=O)CC=C(O)c1ccc([N+](=O)[O-])cc1: CC(C)C(=O)CCC(=O)c1ccc([N+](=O)[O-])cc1 | -7.8 | -8.3
CC(C)C(O)=CCC(=O)c1ccc([N+](=O)[O-])cc1: CC(C)C(=O)CCC(=O)c1ccc([N+](=O)[O-])cc1 | -9.7 | -10.3
CC(C)C(O)=CC=C(O)c1ccc([N+](=O)[O-])cc1: CC(C)C(=O)CCC(=O)c1ccc([N+](=O)[O-])cc1 | -15.4 | -15.7
CC(C)=C(O)CCC(=O)c1ccc([N+](=O)[O-])cc1: CC(C)C(=O)CCC(=O)c1ccc([N+](=O)[O-])cc1 | -11.4 | -11.3
CCC(O)=CC=C(O)c1ccc(C)cc1: CCC(=O)CCC(=O)c1ccc(C)cc1 | -17.6 | -17.8
C=C1C=CC(C(O)=CC=C(O)CC)C=C1: CCC(=O)CCC(=O)c1ccc(C)cc1 | -47.7 | -48.7
C=c1ccc(=C(O)CCC(O)=CC)cc1: CCC(=O)CCC(=O)c1ccc(C)cc1 | -41.9 | -42.4
CC=C(O)CCC(=O)c1ccc(C)cc1: CCC(=O)CCC(=O)c1ccc(C)cc1 | -10.2 | -10.5